Calculated positions (Å), relaxed positions (Å), forces (eV/Å, ±0.009) and work on the way back, half of force times distance (eV), a distorted molecule. Atoms in the order of the SMILES, hydrogens last

## C=CC/N=C\C=C\c1ccc(Cl)cc1

26
positions, relaxed positions, forces, work
C -1.73 -2.02 2.59 -1.76 -2.02 2.59 -1.52 -0.28 -0.23 0.02
C -1.76 -0.82 3.18 -1.76 -0.84 3.20 0.34 -0.41 -0.09 0.00
C -0.52 -0.06 3.49 -0.54 -0.03 3.54 -1.10 2.33 1.50 0.08
N 0.70 -0.75 3.29 0.72 -0.72 3.29 1.22 -0.43 -1.36 0.01
C 1.21 -0.73 2.10 1.19 -0.71 2.10 -2.95 1.49 0.30 0.04
C 0.62 -0.13 0.88 0.62 -0.11 0.90 -1.80 0.43 3.12 0.04
C 1.25 -0.15 -0.27 1.27 -0.17 -0.27 1.68 -0.92 -0.87 0.03
C 0.83 0.36 -1.52 0.81 0.35 -1.56 -2.51 1.28 -1.98 0.06
C 1.66 0.34 -2.62 1.67 0.31 -2.66 2.83 -1.28 -0.72 0.05
C 1.32 0.82 -3.89 1.29 0.80 -3.90 0.16 -0.06 0.22 0.00
C 0.05 1.34 -4.02 0.02 1.34 -4.04 0.26 0.58 -1.89 0.02
Cl -0.47 1.95 -5.57 -0.47 1.95 -5.59 0.18 -0.07 0.07 0.00
C -0.85 1.42 -3.00 -0.86 1.39 -2.97 -1.49 -0.43 1.84 0.04
C -0.49 0.88 -1.76 -0.47 0.90 -1.74 0.37 0.41 0.97 0.02
H -2.69 -2.50 2.37 -2.69 -2.54 2.39 0.62 0.07 0.14 0.00
H -0.84 -2.53 2.29 -0.84 -2.51 2.29 0.24 0.05 -0.01 0.00
H -2.72 -0.39 3.49 -2.70 -0.39 3.49 0.35 -0.03 -0.15 0.00
H -0.59 0.96 2.98 -0.59 0.93 3.01 0.26 -1.13 0.40 0.02
H -0.55 0.19 4.59 -0.57 0.21 4.60 -0.04 -0.17 -0.97 -0.01
H 2.12 -1.19 1.95 2.15 -1.22 1.96 2.32 -1.29 -0.19 0.05
H -0.36 0.37 0.99 -0.36 0.35 0.97 0.70 -0.39 -0.19 0.01
H 2.19 -0.67 -0.30 2.24 -0.66 -0.29 0.40 -0.08 0.07 0.01
H 2.70 -0.15 -2.54 2.66 -0.12 -2.54 -1.67 0.94 0.09 0.05
H 2.00 0.80 -4.75 1.96 0.76 -4.74 -0.35 -0.10 0.63 0.01
H -1.87 1.84 -3.16 -1.85 1.81 -3.11 1.05 -0.36 0.14 0.02
H -1.19 0.95 -0.90 -1.16 0.94 -0.91 0.46 -0.15 -0.85 0.01

Sum of the work: 0.58 eV. Energy above the relaxed shape: 0.62 eV